## Computed vibrations of O=C(CF)OC[N+](=O)[O-], C3H4FNO4 (isolated molecules, harmonic)

Harmonic vibrations (cm^-1): 48, 58, 83, 104, 218, 324, 347, 375, 554, 569, 576, 693, 734, 894, 920, 1046, 1103, 1119, 1166, 1207, 1278, 1304, 1383, 1410, 1436, 1478, 1490, 1644, 1868, 3070, 3125, 3125, 3208
Zero-point energy: 54.3 kcal/mol
Entropy at 298.15 K (vibrations below 60 cm^-1 counted as 60): 394.0 J/(mol K)
Rotational constants (GHz): 4.436, 0.839, 0.821